Heats of reaction (computed, gas phase, 298.15 K, ±0.7 kcal/mol):

| reaction | reaction enthalpy (kcal/mol) |
| --- | --- |
| O=COc1ncccn1 + O[N+](=O)[O-] = O=COc1nccc([N+](=O)[O-])n1 + O | -25.0 |
| O=COc1ncccn1 + O[N+](=O)[O-] = O=COc1ncc([N+](=O)[O-])cn1 + O | -24.9 |
| O=COc1ncccn1 + ClCl = O=COc1ncc(Cl)cn1 + Cl | -26.6 |
| O=COc1ncccn1 + O = O=CO + Oc1ncccn1 | -8.2 |
| CS(=O)(=O)CNC[N+](=O)[O-] + 3 [H][H] = CS(=O)(=O)CNCN + 2 O | -104.5 |
| CS(=O)(=O)CNC[N+](=O)[O-] + ClCl = O=[N+]([O-])CNCS(=O)(=O)CCl + Cl | -22.7 |
| CS(=O)(=O)CNC[N+](=O)[O-] + ClCl = CS(=O)(=O)CNC(Cl)[N+](=O)[O-] + Cl | -24.5 |